A relaxed molecule: computed positions (Å); atoms in the order of the SMILES, hydrogens last

C=C/C=C/C=C\O

Angles: C1–C2–C3 124°, C2–C3–C4 124°, C3–C4–C5 124°, C4–C5–C6 126°, C5–C6–O7 127°

C3=C4 E: C2 and C5 on opposite sides
C5=C6 Z: C4 and O7 on the same side

Positions:
C1 0.397 1.477 2.879
C2 0.207 0.491 1.991
C3 0.131 0.698 0.561
C4 -0.062 -0.296 -0.329
C5 -0.138 -0.098 -1.757
C6 -0.328 -1.063 -2.672
O7 -0.486 -2.390 -2.433
H8 0.447 1.279 3.938
H9 0.504 2.504 2.555
H10 0.102 -0.529 2.343
H11 0.238 1.716 0.201
H12 -0.164 -1.303 0.069
H13 -0.031 0.911 -2.132
H14 -0.373 -0.848 -3.728
H15 -0.444 -2.553 -1.488